Reaction energies, calculated (isolated molecules, 298.15 K, machine-learned potential, ±3 kJ/mol):

reaction                                                                            type                                                            ΔH (kJ/mol)
CNC(=O)N(N)C(C)C + O -> CC(C)N(N)C(=O)O + CN                                        reverse of the condensation of the acid with methylamine        25.3
CC(C)(Cl)N(N)C(=O)O + Cl -> CC(C)N(N)C(=O)O + ClCl                                  reverse of the chlorination of a saturated carbon               122.0
CC(C)NN + O=C(O)O -> CC(C)N(N)C(=O)O + O                                            reverse of the hydrolysis of the C(=O)-N bond                   -35.7
COC(=O)N(N)C(C)C + O -> CC(C)N(N)C(=O)O + CO                                        reverse of the esterification with methanol                     17.1
CCN(C(=O)O)C(=O)NC + O -> CCN(C(=O)O)C(=O)O + CN                                    reverse of the condensation of the acid with methylamine        34.1
O=C(O)N(CCCl)C(=O)O + Cl -> CCN(C(=O)O)C(=O)O + ClCl                                reverse of the chlorination of a saturated carbon               114.8
CC + CN(C(=O)O)C(=O)O -> CCN(C(=O)O)C(=O)O + C                                      reverse of the exchange of groups with methane                  -20.6
CCN(C(=O)O)C(=O)OC + O -> CCN(C(=O)O)C(=O)O + CO                                    reverse of the esterification with methanol                     20.9
Cc1ccc(N(CCCl)C(=O)O)cc1 + Cl -> CCN(C(=O)O)c1ccc(C)cc1 + ClCl                      reverse of the chlorination of a saturated carbon               116.9
CCN(C(=O)O)c1ccc(C)cc1[N+](=O)[O-] + O -> CCN(C(=O)O)c1ccc(C)cc1 + O[N+](=O)[O-]    reverse of the nitration of the aromatic ring with nitric acid  113.3
CCN(C(=O)O)c1ccc(C)c([N+](=O)[O-])c1 + O -> CCN(C(=O)O)c1ccc(C)cc1 + O[N+](=O)[O-]  reverse of the nitration of the aromatic ring with nitric acid  117.7
Cc1ccc(N(C(=O)O)C(C)Cl)cc1 + Cl -> CCN(C(=O)O)c1ccc(C)cc1 + ClCl                    reverse of the chlorination of a saturated carbon               132.1